**Computed bonds broken and formed (isolated molecules, 298.15 K, bond dissociation enthalpies in kJ/mol, machine-learned potential, ±2 kJ/mol)**

CC1CSC(C#N)C1 + Cl → CC1CSC(Cl)(C#N)C1 + [H][H]; broken C-H in CC1CSC(C#N)C1 346.4, Cl-H in Cl 431.1; formed C-Cl in CC1CSC(Cl)(C#N)C1 261.4, H-H in [H][H] 435.4; ΔH 777.5 - 696.8 = 80.7 kJ/mol